# Calculated heats of reaction (gas phase, 298.15 K, ±0.03 eV)

| reaction | type | heat of reaction (eV) | Gibbs energy of reaction (eV) |
| --- | --- | --- | --- |
| NCNC(=O)OCC1CC1 + hydrogen ([H][H]) ⇌ CCCCOC(=O)NCN | opening of the three-membered ring with hydrogen | -1.504 | -1.168 |
| NCNC(=O)OCC1CC1 + water (O) ⇌ NCN + O=C(O)OCC1CC1 | hydrolysis of the C(=O)-N bond | 0.397 | 0.366 |
| NCNC(=O)OCC1CC1 + chlorine (ClCl) ⇌ NCNC(=O)OCC1CC1Cl + hydrogen chloride (Cl) | chlorination of a saturated carbon | -1.130 | -1.099 |
| NCNC(=O)OCC1CC1 + water (O) ⇌ NCNC(=O)O + hydroxymethylcyclopropane (OCC1CC1) | hydrolysis of the C(=O)-O bond | 0.163 | 0.094 |
| NCNC(=O)OCC1CC1 + methane (C) ⇌ methylcyclopropane (CC1CC1) + COC(=O)NCN | exchange of groups with methane | 0.254 | 0.148 |
| NCNC(=O)OCC1CC1 + chlorine (ClCl) ⇌ NCNC(=O)OC(Cl)C1CC1 + hydrogen chloride (Cl) | chlorination of a saturated carbon | -1.315 | -1.291 |
| NCNC(=O)OCC1CC1 + hydrogen ([H][H]) ⇌ CC(C)COC(=O)NCN | opening of the three-membered ring with hydrogen | -1.641 | -1.299 |
| 3-cyanopyridine (N#Cc1cccnc1) + chlorine (ClCl) ⇌ N#Cc1cnccc1Cl + hydrogen chloride (Cl) | chlorination of the aromatic ring | -1.184 | -1.162 |
| 3-cyanopyridine (N#Cc1cccnc1) + nitric acid (O[N+](=O)[O-]) ⇌ N#Cc1cnccc1[N+](=O)[O-] + water (O) | nitration of the aromatic ring with nitric acid | -0.935 | -0.874 |
| 3-cyanopyridine (N#Cc1cccnc1) + nitric acid (O[N+](=O)[O-]) ⇌ N#Cc1cccnc1[N+](=O)[O-] + water (O) | nitration of the aromatic ring with nitric acid | -0.961 | -0.906 |
| 3-cyanopyridine (N#Cc1cccnc1) + chlorine (ClCl) ⇌ N#Cc1cccnc1Cl + hydrogen chloride (Cl) | chlorination of the aromatic ring | -1.243 | -1.220 |
| 3-cyanopyridine (N#Cc1cccnc1) + methane (C) ⇌ hydrogen cyanide (C#N) + 3-methylpyridine (Cc1cccnc1) | exchange of groups with methane | 0.317 | 0.271 |
| 3-cyanopyridine (N#Cc1cccnc1) + water (O) ⇌ 3-carbamoylpyridine (NC(=O)c1cccnc1) | addition of water to the C≡N bond | -0.803 | -0.315 |